Tautomers (calculated, isolated molecules, 298.15 K, ±2 kJ/mol):

{"tautomer_a": "N=C1C=CC(=C2CC2)C=C1", "tautomer_b": "Nc1ccc(C2=CC2)cc1", "delta_h_a_to_b_kj_per_mol": -18, "delta_g_a_to_b_kj_per_mol": -20}
{"tautomer_a": "c1c[nH]c2cnnc-2c1", "tautomer_b": "c1cnc2c[nH]nc2c1", "delta_h_a_to_b_kj_per_mol": -70, "delta_g_a_to_b_kj_per_mol": -69}
{"tautomer_a": "c1cnc2cn[nH]c2c1", "tautomer_b": "c1cnc2c[nH]nc2c1", "delta_h_a_to_b_kj_per_mol": 15, "delta_g_a_to_b_kj_per_mol": 15}
{"tautomer_a": "CC(C)(CO)C(=N)O", "tautomer_b": "CC(C)(CO)C(N)=O", "delta_h_a_to_b_kj_per_mol": -55, "delta_g_a_to_b_kj_per_mol": -58}
{"tautomer_a": "CC(=O)N=c1nc(CN)[nH][nH]1", "tautomer_b": "CC(=O)Nc1nnc(CN)[nH]1", "delta_h_a_to_b_kj_per_mol": -68, "delta_g_a_to_b_kj_per_mol": -69}
{"tautomer_a": "C=C(O)N=c1[nH]nc(CN)[nH]1", "tautomer_b": "CC(=O)Nc1nnc(CN)[nH]1", "delta_h_a_to_b_kj_per_mol": -116, "delta_g_a_to_b_kj_per_mol": -118}
{"tautomer_a": "CC(O)=Nc1nc(CN)n[nH]1", "tautomer_b": "CC(=O)Nc1nnc(CN)[nH]1", "delta_h_a_to_b_kj_per_mol": 2, "delta_g_a_to_b_kj_per_mol": -1}
{"tautomer_a": "C=C(O)Nc1nnc(CN)[nH]1", "tautomer_b": "CC(=O)Nc1nnc(CN)[nH]1", "delta_h_a_to_b_kj_per_mol": -107, "delta_g_a_to_b_kj_per_mol": -110}
{"tautomer_a": "CC(=O)COC(O)C(N)=Cc1ccccc1", "tautomer_b": "CC(=O)COC(=O)C(N)Cc1ccccc1", "delta_h_a_to_b_kj_per_mol": -80, "delta_g_a_to_b_kj_per_mol": -82}
{"tautomer_a": "C=C(O)COC(O)C(=N)Cc1ccccc1", "tautomer_b": "CC(=O)COC(=O)C(N)Cc1ccccc1", "delta_h_a_to_b_kj_per_mol": -120, "delta_g_a_to_b_kj_per_mol": -121}
{"tautomer_a": "CC(O)=COC(=O)C(N)Cc1ccccc1", "tautomer_b": "CC(=O)COC(=O)C(N)Cc1ccccc1", "delta_h_a_to_b_kj_per_mol": -45, "delta_g_a_to_b_kj_per_mol": -45}
{"tautomer_a": "C=C(O)COC(O)=C(N)Cc1ccccc1", "tautomer_b": "CC(=O)COC(=O)C(N)Cc1ccccc1", "delta_h_a_to_b_kj_per_mol": -137, "delta_g_a_to_b_kj_per_mol": -140}
{"tautomer_a": "ON=C=C1CC(O)=CC(=NO)N1", "tautomer_b": "ON=Cc1cc(O)cc(NO)n1", "delta_h_a_to_b_kj_per_mol": -149, "delta_g_a_to_b_kj_per_mol": -147}
{"tautomer_a": "ON=CC1=NC(=NO)C=C(O)C1", "tautomer_b": "ON=Cc1cc(O)cc(NO)n1", "delta_h_a_to_b_kj_per_mol": -56, "delta_g_a_to_b_kj_per_mol": -56}
{"tautomer_a": "O=NC1C=C(O)CC(C=NO)=N1", "tautomer_b": "ON=Cc1cc(O)cc(NO)n1", "delta_h_a_to_b_kj_per_mol": -161, "delta_g_a_to_b_kj_per_mol": -159}
{"tautomer_a": "O=NC=C1CC(=O)C=C(NO)N1", "tautomer_b": "ON=Cc1cc(O)cc(NO)n1", "delta_h_a_to_b_kj_per_mol": -115, "delta_g_a_to_b_kj_per_mol": -115}
{"tautomer_a": "N#CC=C(O)NCc1ccccc1", "tautomer_b": "N#CCC(=O)NCc1ccccc1", "delta_h_a_to_b_kj_per_mol": -63, "delta_g_a_to_b_kj_per_mol": -64}
{"tautomer_a": "N#CCC(O)=NCc1ccccc1", "tautomer_b": "N#CCC(=O)NCc1ccccc1", "delta_h_a_to_b_kj_per_mol": -66, "delta_g_a_to_b_kj_per_mol": -68}
{"tautomer_a": "CSC(CCC(C)C)CC(=N)O", "tautomer_b": "CSC(CCC(C)C)CC(N)=O", "delta_h_a_to_b_kj_per_mol": -54, "delta_g_a_to_b_kj_per_mol": -54}
{"tautomer_a": "CSC(C=C(N)O)CCC(C)C", "tautomer_b": "CSC(CCC(C)C)CC(N)=O", "delta_h_a_to_b_kj_per_mol": -94, "delta_g_a_to_b_kj_per_mol": -96}